## Reaction thermochemistry (calculated, gas phase, 298.15 K, ±2 kJ/mol)

reaction,type,heat of reaction (kJ/mol)
N#Cc1ccc(C2=CC(=O)C=CC2=O)cc1 + C -> C#N + Cc1ccc(C2=CC(=O)C=CC2=O)cc1,exchange of groups with methane,33
N#Cc1ccc(C2=CC(=O)C=CC2=O)cc1 + [H][H] -> N#Cc1ccc(C2=CC(O)C=CC2=O)cc1,hydrogenation of the C=O bond,-53
O=[N+]([O-])CC(F)Br + N -> NC(F)C[N+](=O)[O-] + Br,exchange of bromine for amino,-29
O=[N+]([O-])CC(F)Br + ClCl -> O=[N+]([O-])CC(F)(Cl)Br + Cl,chlorination of a saturated carbon,-96
CCCN(C)C + C -> CCC + CN(C)C,exchange of groups with methane,15
CCCN(C)C + C -> CC + CCN(C)C,exchange of groups with methane,11